# Deprotonation enthalpies, computed (isolated molecules, 298.15 K, ±1.9 kJ/mol)

## CSC1CN1C(N)=O

ion formed         atom  deprotonation enthalpy (kJ/mol)
CSC1CN1C([NH-])=O  N     1488

## COCCSCCCO

ion formed    atom  deprotonation enthalpy (kJ/mol)
COCCSCCC[O-]  O     1526

## C#CC1=NNCC1

ion formed      atom  deprotonation enthalpy (kJ/mol)
C#CC1=N[N-]CC1  N     1509
[C-]#CC1=NNCC1  C     1545

## NNc1nnno1

ion formed     atom  deprotonation enthalpy (kJ/mol)
N[N-]c1nnno1   N     1416
[NH-]Nc1nnno1  N     1524

## Cc1cocc1CCO

ion formed      atom  deprotonation enthalpy (kJ/mol)
Cc1cocc1CC[O-]  O     1552

## O=C(O)C(=O)C1CO1

ion formed           atom  deprotonation enthalpy (kJ/mol)
O=C([O-])C(=O)C1CO1  O     1382
O=C(O)C(=O)[C-]1CO1  C     1452

## C=CCNC(=O)OCS

ion formed        atom  deprotonation enthalpy (kJ/mol)
C=CCNC(=O)OC[S-]  S     1452
C=CC[N-]C(=O)OCS  N     1475

## O=CC(O)C(O)C(=O)O

ion formed            atom  deprotonation enthalpy (kJ/mol)
O=CC(O)C(O)C(=O)[O-]  O     1344
O=CC(O)[C-](O)C(=O)O  C     1490

## C#CCCCC(C)=O

ion formed         atom  deprotonation enthalpy (kJ/mol)
C#CCC[CH-]C(C)=O   C     1521
C#CCCCC([CH2-])=O  C     1524
[C-]#CCCCC(C)=O    C     1566